Geometry (computed, isolated molecules, Å, at the energy minimum)

29
C10H15N3O
C 0.266 0.769 2.301
C -0.241 -0.103 3.280
H 2.042 0.576 -0.382
H -0.523 -3.016 1.813
H -0.440 0.282 4.275
H 0.117 -3.310 -1.906
H 1.900 1.577 -2.439
O -0.353 -1.319 -1.576
C 0.810 1.563 -2.434
C 0.962 0.413 -0.332
H -1.185 -3.018 -0.728
C 0.467 0.162 1.073
C 0.627 -1.128 -0.593
H -1.478 -2.746 -2.459
C -0.740 -2.674 -1.665
H 0.455 2.490 -2.882
H 0.467 0.724 -3.049
H 0.585 2.681 1.736
C -0.293 -1.963 1.902
H -1.609 0.745 -1.562
H -1.440 2.505 -1.388
N 0.335 1.483 -1.063
H 0.070 2.514 3.321
N -0.506 -1.399 3.100
C 0.184 -1.176 0.868
H 1.509 -1.741 -0.816
C -1.119 1.541 -0.995
H -1.442 1.470 0.043
N 0.573 2.097 2.556
SMILES: CO[C@@H]1c2cncc(N)c2[C@@H]1N(C)C

29
C10H15N3O
H 1.846 0.513 -0.032
H -0.962 0.751 -1.197
H -2.965 -2.642 1.346
N -0.774 1.215 0.812
O 1.490 0.491 -2.060
H 2.571 2.163 -1.484
H -1.075 3.202 1.362
C -0.404 0.402 -0.324
C 1.285 -2.627 -0.697
C -0.724 -3.393 0.169
C -0.484 -1.095 -0.142
H -0.168 -0.201 2.229
N 0.501 -3.642 -0.305
H 0.391 2.953 0.401
C -1.308 -2.120 0.291
H -2.784 -0.996 1.089
C 0.795 -1.338 -0.599
C -0.653 2.633 0.535
H 0.888 2.477 -1.965
C 1.772 1.869 -2.173
H -1.208 2.879 -0.370
H 2.095 2.048 -3.194
H 0.991 1.123 2.016
C 1.121 0.130 -0.760
N -2.606 -1.923 0.740
H -0.532 1.406 2.869
H 2.269 -2.879 -1.067
C -0.077 0.867 2.039
H -1.293 -4.265 0.472
SMILES: CO[C@@H]1c2cncc(N)c2[C@H]1N(C)C